# Enthalpies of isomers, calculated (gas phase, 298.15 K)

## C7H10 (±0.7 kJ/mol)

| isomer | ΔH relative to the lowest isomer listed (kJ/mol) |
| --- | --- |
| C=C[C@H]1C[C@H]1C=C | 0 |
| C=C[C@H]1C[C@@H]1C=C | 4 |

## C5H6F3N3 (±2 kJ/mol)

| isomer | ΔH relative to the lowest isomer listed (kJ/mol) |
| --- | --- |
| FC(F)(F)CCc1nc[nH]n1 | 0 |
| Cc1[nH]nnc1CC(F)(F)F | 65 |
| NCc1cnn(C(F)(F)F)c1 | 91 |